## Reaction enthalpies from bond strengths, computed (gas phase, 298.15 K, bond dissociation enthalpies in kcal/mol, ±0.5 kcal/mol)

NCc1ccc(C(N)=O)cn1 + ClCl (chlorine) -> NCCl + NC(=O)c1ccc(Cl)nc1: ΔH -24.3 kcal/mol
  broken: C-C in NCc1ccc(C(N)=O)cn1 92.8, Cl-Cl in ClCl (chlorine) 57.8
  formed: C-Cl in NCCl 81.9, C-Cl in NC(=O)c1ccc(Cl)nc1 93.0

NCc1ccc(C=O)nc1 + S (hydrogen sulfide) -> NCS + O=Cc1ccccn1 (2-formylpyridine): ΔH 4.9 kcal/mol
  broken: C-C in NCc1ccc(C=O)nc1 96.7, S-H in S (hydrogen sulfide) 90.9
  formed: C-S in NCS 69.1, C-H in O=Cc1ccccn1 (2-formylpyridine) 113.6